## Calculated reaction energies (gas phase, 298.15 K, ±3 kJ/mol)

{"reaction": "COC(=O)C=CCOO + water, O → methanol, CO + O=C(O)C=CCOO", "type": "hydrolysis of the C(=O)-O bond", "reaction_enthalpy_kj_per_mol": 20.9, "delta_g_kj_per_mol": 15.9, "log10_k": -2.8}
{"reaction": "COC(=O)C=CCOO + 1,3-butadiene, C=CC=C → COC(=O)C1CC=CCC1COO", "type": "Diels-Alder reaction with 1,3-butadiene", "reaction_enthalpy_kj_per_mol": -183.5, "delta_g_kj_per_mol": -114.6, "log10_k": 20.1}
{"reaction": "COC(=O)C=CCOO + chlorine, ClCl → O=C(C=CCOO)OCCl + hydrogen chloride, Cl", "type": "chlorination of a saturated carbon", "reaction_enthalpy_kj_per_mol": -111.9, "delta_g_kj_per_mol": -110.2, "log10_k": 19.3}
{"reaction": "COC(=O)C=CCOO + hydrogen, [H][H] → COC(=O)CCCOO", "type": "hydrogenation of the C=C bond", "reaction_enthalpy_kj_per_mol": -139.6, "delta_g_kj_per_mol": -96.3, "log10_k": 16.9}
{"reaction": "COC(=O)C=CCOO + water, O → COC(=O)CC(O)COO", "type": "addition of water to the C=C bond", "reaction_enthalpy_kj_per_mol": -53.3, "delta_g_kj_per_mol": -5.6, "log10_k": 1.0}
{"reaction": "COC(=O)C=CCOO + hydrogen bromide, Br → COC(=O)CC(Br)COO", "type": "addition of hydrogen bromide to the C=C bond", "reaction_enthalpy_kj_per_mol": -86.0, "delta_g_kj_per_mol": -34.5, "log10_k": 6.0}
{"reaction": "COC(=O)C=CCOO + bromine, BrBr → COC(=O)C(Br)C(Br)COO", "type": "addition of bromine to the C=C bond", "reaction_enthalpy_kj_per_mol": -107.7, "delta_g_kj_per_mol": -51.9, "log10_k": 9.1}
{"reaction": "COC(=O)C=CCOO + hydrogen chloride, Cl → COC(=O)CC(Cl)COO", "type": "addition of hydrogen chloride to the C=C bond", "reaction_enthalpy_kj_per_mol": -77.4, "delta_g_kj_per_mol": -26.1, "log10_k": 4.6}
{"reaction": "CP(C)COP(=O)(O)OP(=O)(O)O + chlorine, ClCl → CP(C)C(Cl)OP(=O)(O)OP(=O)(O)O + hydrogen chloride, Cl", "type": "chlorination of a saturated carbon", "reaction_enthalpy_kj_per_mol": -120.8, "delta_g_kj_per_mol": -118.0, "log10_k": 20.7}
{"reaction": "CP(C)COP(=O)(O)OP(=O)(O)O + chlorine, ClCl → CP(CCl)COP(=O)(O)OP(=O)(O)O + hydrogen chloride, Cl", "type": "chlorination of a saturated carbon", "reaction_enthalpy_kj_per_mol": -103.2, "delta_g_kj_per_mol": -103.1, "log10_k": 18.1}
{"reaction": "CP(C)COP(=O)(O)OP(=O)(O)O + water, O → CP(C)CO + O=P(O)(O)OP(=O)(O)O", "type": "hydrolysis of the phosphate", "reaction_enthalpy_kj_per_mol": 16.4, "delta_g_kj_per_mol": 8.7, "log10_k": -1.5}
{"reaction": "ClC1CCC(Cl)CC1 + water, O → OC1CCC(Cl)CC1 + hydrogen chloride, Cl", "type": "exchange of chlorine for hydroxyl", "reaction_enthalpy_kj_per_mol": 24.6, "delta_g_kj_per_mol": 24.5, "log10_k": -4.3}
{"reaction": "ClC1CCC(Cl)CC1 + chlorine, ClCl → ClC1CCC(Cl)C(Cl)C1 + hydrogen chloride, Cl", "type": "chlorination of a saturated carbon", "reaction_enthalpy_kj_per_mol": -123.4, "delta_g_kj_per_mol": -123.0, "log10_k": 21.5}
{"reaction": "ClC1CCC(Cl)CC1 + chlorine, ClCl → ClC1CCC(Cl)(Cl)CC1 + hydrogen chloride, Cl", "type": "chlorination of a saturated carbon", "reaction_enthalpy_kj_per_mol": -121.2, "delta_g_kj_per_mol": -119.5, "log10_k": 20.9}
{"reaction": "ClC1CCC(Cl)CC1 → ClC1CC=CCC1 + hydrogen chloride, Cl", "type": "loss of hydrogen chloride", "reaction_enthalpy_kj_per_mol": 69.3, "delta_g_kj_per_mol": 20.1, "log10_k": -3.5}